Geometry and vibrations of NNc1cccc(O[C@H]2CC[C@@]3(NO)COCC[C@@H]3CCO2)c1N, C16H26N4O4 (calculated, gas phase, Å, at the energy minimum)

Vibrational wavenumbers, cm⁻¹: 16, 35, 40, 76, 91, 95, 127, 156, 156, 170, 172, 196, 212, 220, 244, 245, 256, 281, 292, 301, 314, 329, 337, 350, 366, 371, 386, 416, 448, 499, 501, 510, 523, 539, 549, 557, 571, 582, 600, 640, 665, 686, 706, 723, 768, 776, 808, 818, 835, 862, 864, 866, 884, 898, 917, 923, 952, 958, 964, 979, 980, 1020, 1023, 1037, 1048, 1079, 1091, 1094, 1109, 1118, 1139, 1146, 1158, 1168, 1186, 1192, 1213, 1224, 1237, 1247, 1250, 1260, 1266, 1278, 1294, 1304, 1314, 1320, 1328, 1331, 1347, 1351, 1357, 1371, 1378, 1386, 1393, 1398, 1403, 1408, 1416, 1422, 1436, 1482, 1483, 1485, 1493, 1499, 1516, 1518, 1525, 1527, 1533, 1547, 1634, 1654, 1676, 1697, 3005, 3009, 3021, 3028, 3034, 3046, 3051, 3056, 3058, 3076, 3080, 3081, 3097, 3098, 3106, 3122, 3191, 3208, 3233, 3451, 3490, 3510, 3557, 3610, 3648, 3840
Zero-point energy: 271.8 kcal/mol
Entropy at 298.15 K (vibrations below 60 cm^-1 counted as 60): 642.0 J/(mol K)
Rotational constants (GHz): 0.680, 0.098, 0.095

50
C16H26N4O4
H -0.589 0.491 3.026
H -0.343 -1.431 -4.939
H 2.009 -2.074 3.951
C 0.095 1.920 -4.694
O 0.803 -0.838 4.994
H -0.201 -2.320 0.976
N 0.518 3.269 -2.703
C 0.001 -0.391 -3.103
C -1.645 -0.031 0.467
C 0.245 0.855 -2.534
H 0.734 3.151 -1.724
N 0.029 -2.597 1.925
C -0.112 0.668 -5.275
H -2.265 -1.677 1.686
C 1.526 -0.553 2.010
H 2.115 1.004 0.675
H -0.667 0.308 5.753
C -0.894 -0.555 2.915
H 0.524 1.252 1.337
C 0.401 -1.382 2.664
H -2.850 -0.108 2.192
H 0.428 -2.768 4.336
C 0.613 -0.049 -0.347
H -0.085 -1.272 -2.489
H -2.449 -0.461 4.418
C 0.947 -1.854 4.025
H 2.013 -0.009 2.823
N 0.049 3.092 -5.448
H 0.407 3.913 -4.998
H -1.756 -2.054 4.180
O 1.229 -3.386 1.752
H 1.270 3.786 -3.138
C 1.193 0.486 0.943
C -0.556 -0.715 5.397
H -0.271 0.590 -6.340
H 1.287 -0.771 -0.815
O 0.457 1.072 -1.191
H -0.753 -1.394 6.234
H 0.969 -4.236 2.113
C 0.306 2.013 -3.310
H 2.265 -1.258 1.624
O -0.595 -0.743 -0.193
H 1.144 2.392 -6.968
N 0.403 3.069 -6.812
C -0.158 -0.470 -4.481
H -2.520 -0.102 -0.179
H -1.388 1.025 0.549
C -1.513 -0.992 4.242
H -0.402 2.769 -7.346
C -1.966 -0.635 1.821